# Isomers (calculated, gas phase, 298.15 K)

## C9H11F3N2S2 (±0.011 eV)

isomer	ΔH relative to the lowest isomer listed (eV)
CS[C@H]1CN[C@@H](C(F)(F)F)Cc2ncsc21	0.000
CS[C@H]1CN[C@H](C(F)(F)F)Cc2ncsc21	0.024

## C15H14N4O3S (±0.04 eV)

isomer	ΔH relative to the lowest isomer listed (eV)
N#Cc1cc(NC(=O)[C@H]2CCc3[nH]ccc32)ccc1S(N)(=O)=O	0.151
O=S(=O)(Nc1cccc2c3c(cnc12)CCCN3)c1ncco1	0.495
O=C(c1cncnc1)c1ccncc1C[C@H]1CSC[C@@H]1[N+](=O)[O-]	2.926
O=S(=O)(N[C@H]1CCCc2cc3ccccc3cc21)c1nnno1	2.199
O=S(=O)(Nc1cnccn1)c1ccc2[nH]c3c(c2c1)COCC3	0.542
N#CC[C@H]1CSO[C@]1(O)NC(=O)c1ncc2c(c1C#N)CCC2	0.242
CS(=O)(=O)c1nnc2cccc(N)c2c1COc1cccnc1	1.856
O=S(=O)(Nc1ncc2c(CCO)nccc2n1)c1ccccc1	0.000